Calculated reaction energies (gas phase, 298.15 K, ±2 to 6 kJ/mol):

| reaction | type | ΔH (kJ/mol) |
| --- | --- | --- |
| CC1CSCCCC1C(=O)O + ClCl (chlorine) ⇌ CC1(Cl)CSCCCC1C(=O)O + Cl (hydrogen chloride) | chlorination of a saturated carbon | -127 |
| CC1CSCCCC1C(=O)O + ClCl (chlorine) ⇌ CC1CSCC(Cl)CC1C(=O)O + Cl (hydrogen chloride) | chlorination of a saturated carbon | -128 |
| CC1CSCCCC1C(=O)O + OO (hydrogen peroxide) ⇌ CC1CS(=O)CCCC1C(=O)O + O (water) | oxidation of the sulfur atom with hydrogen peroxide | -214 |
| CC1CSCCCC1C(=O)O + C (methane) ⇌ CC1CCCSCC1C + O=CO (formic acid) | exchange of groups with methane | 45 |
| CC1CSCCCC1C(=O)O ⇌ CC1CCCCSC1 + O=C=O (carbon dioxide) | loss of carbon dioxide | -24 |
| CC1CSCCCC1C(=O)O + CN (methylamine) ⇌ CNC(=O)C1CCCSCC1C + O (water) | condensation of the acid with methylamine | -29 |
| CC1CSCCCC1C(=O)O + CO (methanol) ⇌ COC(=O)C1CCCSCC1C + O (water) | esterification with methanol | -17 |
| CC1CSOC1N + ClCl (chlorine) ⇌ NC1OSCC1CCl + Cl (hydrogen chloride) | chlorination of a saturated carbon | -116 |
| CC1CSOC1N + ClCl (chlorine) ⇌ CC1CSOC1(N)Cl + Cl (hydrogen chloride) | chlorination of a saturated carbon | -136 |
| CC1CSc2c1nnc1sc(C(NO)Oc3ncon3)cc21 + O[N+](=O)[O-] (nitric acid) ⇌ CC1CSc2c1nnc1sc(C(NO)Oc3noc([N+](=O)[O-])n3)cc21 + O (water) | nitration of the aromatic ring with nitric acid | -57 |
| CC1CSc2c1nnc1sc(C(NO)Oc3ncon3)cc21 + ClCl (chlorine) ⇌ CC1CSc2c1nnc1sc(C(NO)Oc3noc(Cl)n3)cc21 + Cl (hydrogen chloride) | chlorination of the aromatic ring | -96 |
| CC1CSc2c1nnc1sc(C(NO)Oc3ncon3)cc21 + ClCl (chlorine) ⇌ ONC(Oc1ncon1)c1cc2c3c(nnc2s1)C(CCl)CS3 + Cl (hydrogen chloride) | chlorination of a saturated carbon | -108 |
| CC1CSc2c1nnc1sc(C(NO)Oc3ncon3)cc21 + O[N+](=O)[O-] (nitric acid) ⇌ CC1CSc2c1nnc1sc(C(NO)Oc3ncon3)c([N+](=O)[O-])c21 + O (water) | nitration of the aromatic ring with nitric acid | -89 |
| CC1CSc2c1nnc1sc(C(NO)Oc3ncon3)cc21 + OO (hydrogen peroxide) ⇌ CC1CS(=O)c2c1nnc1sc(C(NO)Oc3ncon3)cc21 + O (water) | oxidation of the sulfur atom with hydrogen peroxide | -178 |
| CC1CSc2c1nnc1sc(C(NO)Oc3ncon3)cc21 + C (methane) ⇌ Cc1cc2c3c(nnc2s1)C(C)CS3 + ONCOc1ncon1 | exchange of groups with methane | 19 |
| CC1CSc2c1nnc1sc(C(NO)Oc3ncon3)cc21 + ClCl (chlorine) ⇌ CC1CSc2c1nnc1sc(C(NO)Oc3ncon3)c(Cl)c21 + Cl (hydrogen chloride) | chlorination of the aromatic ring | -104 |
| CC1CSc2c1nnc1sc(C(NO)Oc3ncon3)cc21 + ClCl (chlorine) ⇌ CC1CSc2c1nnc1sc(C(Cl)(NO)Oc3ncon3)cc21 + Cl (hydrogen chloride) | chlorination of a saturated carbon | -102 |
| CC1Cc2c(C(C)(C)C)oc(Nc3ncccc3S)c21 + O[N+](=O)[O-] (nitric acid) ⇌ CC1Cc2c(C(C)(C)C)oc(Nc3nccc([N+](=O)[O-])c3S)c21 + O (water) | nitration of the aromatic ring with nitric acid | -104 |
| CC1Cc2c(C(C)(C)C)oc(Nc3ncccc3S)c21 + O[N+](=O)[O-] (nitric acid) ⇌ CC1Cc2c(C(C)(C)C)oc(Nc3ncc([N+](=O)[O-])cc3S)c21 + O (water) | nitration of the aromatic ring with nitric acid | -125 |
| CC1Cc2c(C(C)(C)C)oc(Nc3ncccc3S)c21 + ClCl (chlorine) ⇌ CC1Cc2c(C(C)(C)C)oc(Nc3nc(Cl)ccc3S)c21 + Cl (hydrogen chloride) | chlorination of the aromatic ring | -132 |
| CC1Cc2c(C(C)(C)C)oc(Nc3ncccc3S)c21 + ClCl (chlorine) ⇌ CC1c2c(Nc3ncccc3S)oc(C(C)(C)C)c2C1Cl + Cl (hydrogen chloride) | chlorination of a saturated carbon | -127 |
| CC1Cc2c(C(C)(C)C)oc(Nc3ncccc3S)c21 + ClCl (chlorine) ⇌ CC(C)(C)c1oc(Nc2ncccc2S)c2c1CC2(C)Cl + Cl (hydrogen chloride) | chlorination of a saturated carbon | -137 |
| CC1Cc2c(C(C)(C)C)oc(Nc3ncccc3S)c21 + C (methane) ⇌ CC (ethane) + CC(C)c1oc(Nc2ncccc2S)c2c1CC2C | exchange of groups with methane | 25 |
| CC1Cc2c(C(C)(C)C)oc(Nc3ncccc3S)c21 + ClCl (chlorine) ⇌ CC1Cc2c(C(C)(C)C)oc(Nc3ncc(Cl)cc3S)c21 + Cl (hydrogen chloride) | chlorination of the aromatic ring | -116 |
| CC1Cc2c(ccc3c2CC3)C(C(C)c2ccc(C(N)=O)cn2)C1 + ClCl (chlorine) ⇌ CC1Cc2c(ccc3c2CC3Cl)C(C(C)c2ccc(C(N)=O)cn2)C1 + Cl (hydrogen chloride) | chlorination of a saturated carbon | -125 |
| CC1Cc2c(ccc3c2CC3)C(C(C)c2ccc(C(N)=O)cn2)C1 + O[N+](=O)[O-] (nitric acid) ⇌ CC1Cc2c3c(cc([N+](=O)[O-])c2C(C(C)c2ccc(C(N)=O)cn2)C1)CC3 + O (water) | nitration of the aromatic ring with nitric acid | -122 |
| CC1Cc2c(ccc3c2CC3)C(C(C)c2ccc(C(N)=O)cn2)C1 + ClCl (chlorine) ⇌ CC1Cc2c(ccc3c2CC3)C(Cl)(C(C)c2ccc(C(N)=O)cn2)C1 + Cl (hydrogen chloride) | chlorination of a saturated carbon | -129 |
| CC1Cc2c(ccc3c2CC3)C(C(C)c2ccc(C(N)=O)cn2)C1 + O[N+](=O)[O-] (nitric acid) ⇌ CC1Cc2c(ccc3c2CC3)C(C(C)c2ncc(C(N)=O)cc2[N+](=O)[O-])C1 + O (water) | nitration of the aromatic ring with nitric acid | -108 |
| CC1Cc2c(ccc3c2CC3)C(C(C)c2ccc(C(N)=O)cn2)C1 + ClCl (chlorine) ⇌ CC1Cc2c(ccc3c2CC3)C(C(C)c2cc(Cl)c(C(N)=O)cn2)C1 + Cl (hydrogen chloride) | chlorination of the aromatic ring | -114 |
| CC1Cc2c(ccc3c2CC3)C(C(C)c2ccc(C(N)=O)cn2)C1 + ClCl (chlorine) ⇌ CC1Cc2c(ccc3c2CC3)C(C(C)c2ncc(C(N)=O)cc2Cl)C1 + Cl (hydrogen chloride) | chlorination of the aromatic ring | -117 |
| CC1Cc2c(ccc3c2CC3)C(C(C)c2ccc(C(N)=O)cn2)C1 + C (methane) ⇌ Cc1ccc(C(C)C2CC(C)Cc3c2ccc2c3CC2)nc1 + NC=O (formamide) | exchange of groups with methane | 34 |
| CC1Cc2c(ccc3c2CC3)C(C(C)c2ccc(C(N)=O)cn2)C1 + O (water) ⇌ CC1Cc2c(ccc3c2CC3)C(C(C)c2ccc(C(=O)O)cn2)C1 + N (ammonia) | hydrolysis of the C(=O)-N bond | 1 |
| CC1Cc2c(n[nH]c2C(F)(F)F)CN1 + ClCl (chlorine) ⇌ CC1NCc2n[nH]c(C(F)(F)F)c2C1Cl + Cl (hydrogen chloride) | chlorination of a saturated carbon | -124 |
| CC1Cc2c(n[nH]c2C(F)(F)F)CN1 + C (methane) ⇌ Cc1[nH]nc2c1CC(C)NC2 + FC(F)F (fluoroform) | exchange of groups with methane | 12 |
| CC1Cc2c(n[nH]c2C(F)(F)F)CN1 + ClCl (chlorine) ⇌ FC(F)(F)c1[nH]nc2c1CC(CCl)NC2 + Cl (hydrogen chloride) | chlorination of a saturated carbon | -120 |
| CC1Cc2c[nH]cc2C1(C=O)P(C)CO ⇌ CC1Cc2c[nH]cc2C1(C=O)P(C)C=O + [H][H] (hydrogen) | loss of hydrogen from the alcohol | 81 |
| CC1Cc2c[nH]cc2C1(C=O)P(C)CO + C (methane) ⇌ C=O (formaldehyde) + CC1Cc2c[nH]cc2C1(C)P(C)CO | exchange of groups with methane | 52 |
| CC1Cc2c[nH]cc2C1(C=O)P(C)CO + ClCl (chlorine) ⇌ CC1Cc2c[nH]cc2C1(C=O)P(C)C(O)Cl + Cl (hydrogen chloride) | chlorination of a saturated carbon | -131 |
| CC1Cc2c[nH]cc2C1(C=O)P(C)CO + C#N (hydrogen cyanide) ⇌ CC1Cc2c[nH]cc2C1(C(O)C#N)P(C)CO | addition of hydrogen cyanide to the carbonyl group | -40 |
| CC1Cc2c[nH]cc2C1(C=O)P(C)CO + ClCl (chlorine) ⇌ CP(CO)C1(C=O)c2c[nH]cc2CC1(C)Cl + Cl (hydrogen chloride) | chlorination of a saturated carbon | -129 |
| CC1Cc2c[nH]cc2C1(C=O)P(C)CO + CO (methanol) ⇌ COC(O)C1(P(C)CO)c2c[nH]cc2CC1C | addition of methanol to the carbonyl group | -31 |
| CC1Cc2c[nH]cc2C1(C=O)P(C)CO + O (water) ⇌ CC1Cc2c[nH]cc2C1(C(O)O)P(C)CO | hydration of the carbonyl group | -25 |
| CC1Cc2c[nH]cc2C1(C=O)P(C)CO + ClCl (chlorine) ⇌ CC1Cc2c[nH]c(Cl)c2C1(C=O)P(C)CO + Cl (hydrogen chloride) | chlorination of the aromatic ring | -110 |
| CC1Cc2cccc(C(=O)c3nnc[nH]3)c2CC1C(=O)O + C (methane) ⇌ CC1Cc2cccc(C(=O)c3nnc[nH]3)c2CC1C + O=CO (formic acid) | exchange of groups with methane | 37 |
| CC1Cc2cccc(C(=O)c3nnc[nH]3)c2CC1C(=O)O + [H][H] (hydrogen) ⇌ CC1Cc2cccc(C(O)c3nnc[nH]3)c2CC1C(=O)O | hydrogenation of the C=O bond | -75 |
| CC1Cc2cccc(C(=O)c3nnc[nH]3)c2CC1C(=O)O + O[N+](=O)[O-] (nitric acid) ⇌ CC1Cc2ccc([N+](=O)[O-])c(C(=O)c3nnc[nH]3)c2CC1C(=O)O + O (water) | nitration of the aromatic ring with nitric acid | -116 |
| CC1Cc2cccc(C(=O)c3nnc[nH]3)c2CC1C(=O)O + C#N (hydrogen cyanide) ⇌ CC1Cc2cccc(C(O)(C#N)c3nnc[nH]3)c2CC1C(=O)O | addition of hydrogen cyanide to the carbonyl group | -19 |
| CC1Cc2cccc(C(=O)c3nnc[nH]3)c2CC1C(=O)O + O (water) ⇌ CC1Cc2cccc(C(O)(O)c3nnc[nH]3)c2CC1C(=O)O | hydration of the carbonyl group | -16 |
| CC1Cc2cccc(C(=O)c3nnc[nH]3)c2CC1C(=O)O + ClCl (chlorine) ⇌ O=C(c1nnc[nH]1)c1cccc2c1CC(C(=O)O)C(CCl)C2 + Cl (hydrogen chloride) | chlorination of a saturated carbon | -121 |
| CC1Cc2cccc(C(=O)c3nnc[nH]3)c2CC1C(=O)O + ClCl (chlorine) ⇌ CC1C(C(=O)O)Cc2c(C(=O)c3nnc[nH]3)cccc2C1Cl + Cl (hydrogen chloride) | chlorination of a saturated carbon | -125 |
| CC1Cc2cccc(C(=O)c3nnc[nH]3)c2CC1C(=O)O + NO (hydroxylamine) ⇌ CC1Cc2cccc(C(=NO)c3nnc[nH]3)c2CC1C(=O)O + O (water) | oxime formation | -46 |